# Calculated heats of reaction (isolated molecules, 298.15 K, ±0.4 to 0.9 kcal/mol)

reaction,type,heat of reaction (kcal/mol)
CO[SiH3] + Cc1ccc([N+](=O)[O-])cc1 = O=[N+]([O-])c1ccc(CO[SiH3])cc1 + methane (C),reverse of the exchange of groups with methane,-4.0
O=[N+]([O-])c1ccc(CO[SiH3])c(Cl)c1 + hydrogen chloride (Cl) = O=[N+]([O-])c1ccc(CO[SiH3])cc1 + chlorine (ClCl),reverse of the chlorination of the aromatic ring,28.9
O=[N+]([O-])c1ccc([SiH2]OC[SiH3])cc1[N+](=O)[O-] + water (O) = O=[N+]([O-])c1ccc([SiH2]OC[SiH3])cc1 + nitric acid (O[N+](=O)[O-]),reverse of the nitration of the aromatic ring with nitric acid,18.9
O=[N+]([O-])c1ccc([SiH2]OC([SiH3])Cl)cc1 + hydrogen chloride (Cl) = O=[N+]([O-])c1ccc([SiH2]OC[SiH3])cc1 + chlorine (ClCl),reverse of the chlorination of a saturated carbon,30.3
OB(O)C(Cl)O[SiH2][SiH3] + hydrogen chloride (Cl) = OB(O)CO[SiH2][SiH3] + chlorine (ClCl),reverse of the chlorination of a saturated carbon,30.2
ethanol (CCO) + CO[SiH2]C1CC1 = OCCO[SiH2]C1CC1 + methane (C),reverse of the exchange of groups with methane,-7.1
CC(C)[SiH2]OCCO = OCCO[SiH2]C1CC1 + hydrogen ([H][H]),reverse of the opening of the three-membered ring with hydrogen,34.3
O=CCO[SiH2]C1CO1 + hydrogen ([H][H]) = OCCO[SiH2]C1CO1,reverse of the loss of hydrogen from the alcohol,-20.6
OCCO[SiH2]C1OC1Cl + hydrogen chloride (Cl) = OCCO[SiH2]C1CO1 + chlorine (ClCl),reverse of the chlorination of a saturated carbon,29.4
O=[N+]([O-])c1ccc(O[SiH2]OCO)cc1 + water (O) = OCO[SiH2]Oc1ccccc1 + nitric acid (O[N+](=O)[O-]),reverse of the nitration of the aromatic ring with nitric acid,31.0
OCO[SiH2]Oc1ccc(Cl)cc1 + hydrogen chloride (Cl) = OCO[SiH2]Oc1ccccc1 + chlorine (ClCl),reverse of the chlorination of the aromatic ring,28.8
O=CO[SiH3] + hydrogen ([H][H]) = OCO[SiH3],reverse of the loss of hydrogen from the alcohol,-4.0
OC(Cl)O[SiH3] + hydrogen chloride (Cl) = OCO[SiH3] + chlorine (ClCl),reverse of the chlorination of a saturated carbon,32.5
O=C[SiH2]OCc1ccccc1 + hydrogen ([H][H]) = OC[SiH2]OCc1ccccc1,reverse of the loss of hydrogen from the alcohol,-23.2
OC(Cl)[SiH2]OCc1ccccc1 + hydrogen chloride (Cl) = OC[SiH2]OCc1ccccc1 + chlorine (ClCl),reverse of the chlorination of a saturated carbon,32.7